## Calculated bonds broken and formed (isolated molecules, 298.15 K, bond dissociation enthalpies in kcal/mol, ±0.5 kcal/mol)

O=CCCCCCS + OO → OCCS + O=CCCCO; broken C-C in O=CCCCCCS 87.9, O-O in OO 50.1; formed C-O in OCCS 94.9, C-O in O=CCCCO 94.9; ΔH 138.0 - 189.8 = -51.8 kcal/mol

OCCCCCCC(F)(F)F + CCl → CO + FC(F)(F)CCCCCCCl; broken O-C in OCCCCCCC(F)(F)F 94.2, C-Cl in CCl 83.6; formed O-C in CO 91.8, C-Cl in FC(F)(F)CCCCCCCl 84.8; ΔH 177.8 - 176.6 = 1.2 kcal/mol

OCCCCCCCl + OO → OCCCCl + OCCCO; broken C-C in OCCCCCCCl 89.2, O-O in OO 50.1; formed C-O in OCCCCl 95.1, C-O in OCCCO 95.9; ΔH 139.3 - 191.0 = -51.7 kcal/mol

OCCCCCCS + N → NCCCCS + CCO; broken C-C in OCCCCCCS 89.2, N-H in N 107.2; formed C-N in NCCCCS 85.4, C-H in CCO 101.9; ΔH 196.4 - 187.3 = 9.1 kcal/mol

SCCCCCCl + Br → ClCCCCCBr + S; broken C-S in SCCCCCCl 74.7, Br-H in Br 87.2; formed C-Br in ClCCCCCBr 71.2, S-H in S 90.9; ΔH 161.9 - 162.1 = -0.2 kcal/mol